Bond lengths and angles, computed (isolated molecules, atoms numbered as in the SMILES, hydrogens last)

**CS[C@H](CC=O)C[S@](C)=O**

bond: length (Å)
C1-S2: 1.805
S2-C3: 1.818
C3-C4: 1.523
C4-C5: 1.503
C5=O6: 1.208
C3-C7: 1.530
C7-S8: 1.804
S8-C9: 1.793
S8=O10: 1.489

angle: value (degrees)
C1-S2-C3: 104.0
S2-C3-C4: 112.8
S2-C3-C7: 113.6
C4-C3-C7: 113.8
C3-C4-C5: 113.4
C4-C5-O6: 124.8
C3-C7-S8: 114.0
C7-S8-C9: 95.6
C7-S8-O10: 107.2
C9-S8-O10: 106.6

**CSC[C@H](C)CC=O**

bond: length (Å)
C1-S2: 1.801
S2-C3: 1.806
C3-C4: 1.527
C4-C5: 1.525
C4-C6: 1.520
C6-C7: 1.501
C7=O8: 1.208

angle: value (degrees)
C1-S2-C3: 99.7
S2-C3-C4: 115.6
C3-C4-C5: 109.7
C3-C4-C6: 111.2
C5-C4-C6: 111.1
C4-C6-C7: 114.5
C6-C7-O8: 124.7

**CSC[C@H](CC#N)CC=O**

bond: length (Å)
C1-S2: 1.801
S2-C3: 1.804
C3-C4: 1.528
C4-C5: 1.536
C5-C6: 1.462
C6#N7: 1.156
C4-C8: 1.519
C8-C9: 1.502
C9=O10: 1.208

angle: value (degrees)
C1-S2-C3: 99.3
S2-C3-C4: 114.4
C3-C4-C5: 110.5
C3-C4-C8: 111.0
C5-C4-C8: 110.3
C4-C5-C6: 111.6
C5-C6-N7: 177.8
C4-C8-C9: 114.7
C8-C9-O10: 124.4